Bird cut from copper, Cu38, computed

Root-mean-square spreads of the atoms along three axes (Å): as cut 3.6 × 3.2 × 1.3, relaxed 2.4 × 2.2 × 1.6

Energy released: 16.5 eV, error not measured